# Calculated reaction enthalpies from bond strengths (gas phase, 298.15 K, bond dissociation enthalpies in kJ/mol, machine-learned potential, ±2 kJ/mol)

Cc1nccc(C(C)(C)C)n1 + chloromethane, CCl → ethane, CC + CC(C)(C)c1ccnc(Cl)n1; broken C-C in Cc1nccc(C(C)(C)C)n1 426.8, C-Cl in chloromethane, CCl 349.7; formed C-C in ethane, CC 376.5, C-Cl in CC(C)(C)c1ccnc(Cl)n1 387.2; ΔH 776.5 - 763.7 = 12.8 kJ/mol